Computed deprotonation enthalpies of Oc1ccc(Cl)nc1 (gas phase, 298.15 K, from a machine-learned potential, ±0.5 kcal/mol)

ion formed: atom; deprotonation enthalpy (kcal/mol)
- [O-]c1ccc(Cl)nc1: O; 336.7